# Reaction enthalpies from bond strengths, computed (gas phase, 298.15 K, bond dissociation enthalpies in kJ/mol, ±2 kJ/mol)

C1CCNOCC1 + Cl -> ClC1CCCONC1 + [H][H]; broken C-H in C1CCNOCC1 409, Cl-H in Cl 431; formed C-Cl in ClC1CCCONC1 349, H-H in [H][H] 435; ΔH 840 - 784 = 56 kJ/mol

C1CCOC(OC2CCNC2)CC1 + Cl -> ClC1CCCCOC1OC1CCNC1 + [H][H]; broken C-H in C1CCOC(OC2CCNC2)CC1 412, Cl-H in Cl 431; formed C-Cl in ClC1CCCCOC1OC1CCNC1 342, H-H in [H][H] 435; ΔH 843 - 777 = 66 kJ/mol